Conformers (calculated, isolated molecules, atoms numbered as in the SMILES, hydrogens last, machine-learned potential, ±0.1 kcal/mol)

O=C(O)CN(C(=O)O)C(=O)O:

{"conformer": "1", "shape": "O1-C2-O3-H12 -1°; O1-C2-C4-N5 1°; C2-C4-N5-C6 -76°; C4-N5-C6-O7 175°; N5-C6-O8-H15 179°; hydrogen bond O11-H···O7 1.66 Å", "relative_energy_kcal_per_mol": 0.00}
{"conformer": "2", "shape": "O1-C2-O3-H12 177°; O1-C2-C4-N5 118°; C2-C4-N5-C6 83°; C4-N5-C6-O7 -6°; N5-C6-O8-H15 3°; hydrogen bond O3-H···O7 1.82 Å; hydrogen bond O8-H···O10 1.64 Å", "relative_energy_kcal_per_mol": 3.08}
{"conformer": "3", "shape": "O1-C2-O3-H12 1°; O1-C2-C4-N5 44°; C2-C4-N5-C6 106°; C4-N5-C6-O7 -11°; N5-C6-O8-H15 -5°; hydrogen bond O8-H···O10 1.64 Å; hydrogen bond O11-H···O1 1.73 Å", "relative_energy_kcal_per_mol": 3.96}
{"conformer": "4", "shape": "O1-C2-O3-H12 -166°; O1-C2-C4-N5 90°; C2-C4-N5-C6 -81°; C4-N5-C6-O7 -168°; N5-C6-O8-H15 24°; hydrogen bond O3-H···O10 2.02 Å; hydrogen bond O8-H···O1 1.90 Å; hydrogen bond O11-H···O7 1.67 Å", "relative_energy_kcal_per_mol": 5.03}
{"conformer": "5", "shape": "O1-C2-O3-H12 0°; O1-C2-C4-N5 0°; C2-C4-N5-C6 -84°; C4-N5-C6-O7 -4°; N5-C6-O8-H15 -180°", "relative_energy_kcal_per_mol": 5.41}

16
O=C(O)CN(C(=O)O)C(=O)O conformer 1, 0.00 kcal/mol
O 1.8103 0.5166 0.9064
C 0.7751 1.0430 1.2034
O 0.6641 2.0589 2.0732
C -0.5832 0.6668 0.6570
N -0.4853 -0.4429 -0.2690
C -0.0189 -0.2398 -1.5381
O 0.1815 -1.1100 -2.3649
O 0.1778 1.0557 -1.7991
C -0.6650 -1.7465 0.2900
O -0.9699 -1.8630 1.4419
O -0.4940 -2.7561 -0.5361
H 1.5532 2.2477 2.3985
H -1.2181 0.3584 1.4816
H -1.0266 1.5308 0.1721
H 0.5109 1.0957 -2.7032
H -0.2118 -2.4152 -1.4139

16
O=C(O)CN(C(=O)O)C(=O)O conformer 2, 3.08 kcal/mol
O -2.7332 -0.0136 1.1547
C -1.7420 -0.6272 0.8770
O -1.2048 -1.5279 1.7037
C -1.0222 -0.4416 -0.4575
N 0.3478 0.0692 -0.3106
C 1.3543 -0.8848 -0.0235
O 1.0373 -2.0284 0.2022
O 2.5942 -0.4672 -0.0198
C 0.6287 1.4079 -0.4449
O 1.7462 1.8886 -0.3938
O -0.4628 2.1398 -0.6423
H -0.4316 -1.9413 1.2787
H -0.9576 -1.3957 -0.9750
H -1.5944 0.2616 -1.0466
H 2.6070 0.5054 -0.1840
H -0.1667 3.0552 -0.7180

16
O=C(O)CN(C(=O)O)C(=O)O conformer 3, 3.96 kcal/mol
O 2.0996 -0.7566 -0.3601
C 1.4418 -0.0224 -1.0650
O 1.9668 0.7586 -1.9981
C -0.0666 0.0479 -1.0153
N -0.5984 0.0680 0.3384
C -1.1003 1.3318 0.7783
O -0.8890 2.3180 0.1287
O -1.7726 1.3189 1.9067
C -0.7185 -1.0981 1.0924
O -1.4714 -1.1951 2.0379
O 0.0371 -2.1112 0.7005
H 2.9231 0.6144 -1.9984
H -0.4078 0.9467 -1.5148
H -0.4451 -0.8283 -1.5433
H -1.8690 0.3843 2.2085
H 0.8705 -1.7770 0.3037

16
O=C(O)CN(C(=O)O)C(=O)O conformer 4, 5.03 kcal/mol
O 1.3026 -0.8481 -2.0267
C 1.4101 -0.0311 -1.1423
O 2.4987 0.0763 -0.3961
C 0.2356 0.8518 -0.7666
N -0.5336 0.1712 0.2677
C -1.4556 -0.8249 -0.0595
O -2.2574 -1.2442 0.7451
O -1.4177 -1.2702 -1.3044
C -0.1091 0.4102 1.5938
O 0.9097 1.0325 1.7871
O -0.8654 -0.0736 2.5452
H 2.2972 0.6337 0.3765
H -0.3919 0.9993 -1.6397
H 0.5482 1.8129 -0.3731
H -0.5507 -1.1395 -1.7381
H -1.6209 -0.5562 2.1311

O=C(O)CN(C(=O)O)C1CCC1:

{"conformer": "1", "shape": "O1-C2-O3-H13 -1°; O1-C2-C4-N5 1°; C2-C4-N5-C6 80°; C4-N5-C6-O7 15°; N5-C6-O8-H16 -178°", "relative_energy_kcal_per_mol": 0.00}
{"conformer": "2", "shape": "O1-C2-O3-H13 -179°; O1-C2-C4-N5 116°; C2-C4-N5-C6 82°; C4-N5-C6-O7 -6°; N5-C6-O8-H16 178°; hydrogen bond O3-H···O7 1.80 Å", "relative_energy_kcal_per_mol": 0.12}
{"conformer": "3", "shape": "O1-C2-O3-H13 -1°; O1-C2-C4-N5 5°; C2-C4-N5-C6 89°; C4-N5-C6-O7 2°; N5-C6-O8-H16 180°", "relative_energy_kcal_per_mol": 0.21}
{"conformer": "4", "shape": "O1-C2-O3-H13 0°; O1-C2-C4-N5 0°; C2-C4-N5-C6 82°; C4-N5-C6-O7 -173°; N5-C6-O8-H16 179°", "relative_energy_kcal_per_mol": 0.79}
{"conformer": "5", "shape": "O1-C2-O3-H13 -1°; O1-C2-C4-N5 3°; C2-C4-N5-C6 86°; C4-N5-C6-O7 -178°; N5-C6-O8-H16 180°", "relative_energy_kcal_per_mol": 0.81}

O=C(O)CN(C(=O)O)[C@@H]1CO1:

{"conformer": "1", "shape": "O1-C2-O3-H12 1°; O1-C2-C4-N5 -4°; C2-C4-N5-C6 -79°; C4-N5-C6-O7 -12°; N5-C6-O8-H15 179°", "relative_energy_kcal_per_mol": 0.00}
{"conformer": "2", "shape": "O1-C2-O3-H12 0°; O1-C2-C4-N5 -3°; C2-C4-N5-C6 84°; C4-N5-C6-O7 6°; N5-C6-O8-H15 -179°", "relative_energy_kcal_per_mol": 0.43}
{"conformer": "3", "shape": "O1-C2-O3-H12 0°; O1-C2-C4-N5 -6°; C2-C4-N5-C6 79°; C4-N5-C6-O7 -172°; N5-C6-O8-H15 180°", "relative_energy_kcal_per_mol": 0.86}
{"conformer": "4", "shape": "O1-C2-O3-H12 -2°; O1-C2-C4-N5 174°; C2-C4-N5-C6 -75°; C4-N5-C6-O7 -10°; N5-C6-O8-H15 179°", "relative_energy_kcal_per_mol": 1.59}
{"conformer": "5", "shape": "O1-C2-O3-H12 1°; O1-C2-C4-N5 176°; C2-C4-N5-C6 85°; C4-N5-C6-O7 3°; N5-C6-O8-H15 -179°", "relative_energy_kcal_per_mol": 2.25}

18
O=C(O)CN(C(=O)O)[C@@H]1CO1 conformer 1, 0.00 kcal/mol
O -2.2534 -0.7078 -0.2529
C -1.7278 -0.9515 0.7990
O -2.3627 -1.5130 1.8407
C -0.2834 -0.6575 1.1415
N 0.4377 -0.1154 0.0187
C 0.8521 -1.0044 -0.9300
O 0.8451 -2.2047 -0.7964
O 1.3059 -0.3811 -2.0384
C 0.2071 1.2599 -0.2993
C 1.3437 2.1554 -0.4385
O 0.5399 2.1476 0.7507
H -3.2728 -1.6707 1.5599
H 0.1903 -1.5792 1.4679
H -0.2506 0.0572 1.9620
H 1.5799 -1.0912 -2.6288
H -0.7353 1.4727 -0.7899
H 2.3345 1.7413 -0.3171
H 1.2498 3.0426 -1.0489

18
O=C(O)CN(C(=O)O)[C@@H]1CO1 conformer 2, 0.43 kcal/mol
O 1.4727 1.1457 0.8944
C 1.8065 0.5469 -0.0907
O 3.0798 0.4508 -0.5094
C 0.8816 -0.1864 -1.0378
N -0.4864 -0.1675 -0.5956
C -1.2376 0.9228 -0.8991
O -0.8884 1.8378 -1.6065
O -2.4599 0.8451 -0.3254
C -0.9420 -1.1400 0.3622
C -0.7585 -0.9219 1.7932
O 0.0977 -1.8032 1.0342
H 3.6168 0.9460 0.1216
H 0.9446 0.2975 -2.0100
H 1.2283 -1.2116 -1.1344
H -2.9207 1.6434 -0.6043
H -1.7450 -1.7730 0.0069
H -0.2800 -0.0057 2.1075
H -1.4096 -1.4267 2.4933

18
O=C(O)CN(C(=O)O)[C@@H]1CO1 conformer 3, 0.86 kcal/mol
O -0.1614 0.7804 -1.8395
C -0.0660 -0.4115 -1.7403
O 0.1089 -1.2371 -2.7864
C -0.1432 -1.2011 -0.4512
N -0.2225 -0.3568 0.7112
C -1.3742 0.2456 1.1051
O -1.4489 1.0694 1.9864
O -2.4444 -0.2070 0.4131
C 0.9926 0.1534 1.2872
C 1.5605 1.4063 0.8092
O 2.0946 0.1227 0.4139
H 0.1418 -0.6821 -3.5755
H 0.7420 -1.8283 -0.3834
H -1.0136 -1.8502 -0.5027
H -3.1960 0.2748 0.7741
H 1.1868 -0.1859 2.2965
H 2.2048 1.9782 1.4616
H 1.0385 1.9291 0.0207

18
O=C(O)CN(C(=O)O)[C@@H]1CO1 conformer 4, 1.59 kcal/mol
O -1.8291 -1.9933 2.1458
C -1.0345 -1.4835 1.4064
O 0.0625 -2.1145 0.9442
C -1.1769 -0.0726 0.8723
N -0.0540 0.4177 0.1087
C 1.0551 0.7842 0.8109
O 1.1030 0.8815 2.0138
O 2.1036 1.0471 0.0005
C 0.0131 0.0616 -1.2733
C 0.1761 1.1041 -2.2735
O -1.0999 0.4943 -2.0308
H 0.0569 -2.9914 1.3487
H -2.0627 -0.0420 0.2405
H -1.3460 0.5741 1.7283
H 2.8178 1.3020 0.5947
H 0.3265 -0.9557 -1.4778
H 0.2620 2.1263 -1.9334
H 0.6263 0.8602 -3.2259

O=C(O)CN(Cl)C(=O)O:

{"conformer": "1", "shape": "O1-C2-O3-H10 -1°; O1-C2-C4-N5 -5°; C2-C4-N5-Cl6 -74°; C4-N5-C7-O8 20°; N5-C7-O9-H13 -177°", "relative_energy_kcal_per_mol": 0.00}
{"conformer": "2", "shape": "O1-C2-O3-H10 0°; O1-C2-C4-N5 -165°; C2-C4-N5-Cl6 71°; C4-N5-C7-O8 -18°; N5-C7-O9-H13 177°", "relative_energy_kcal_per_mol": 1.06}
{"conformer": "3", "shape": "O1-C2-O3-H10 1°; O1-C2-C4-N5 -163°; C2-C4-N5-Cl6 71°; C4-N5-C7-O8 159°; N5-C7-O9-H13 -177°", "relative_energy_kcal_per_mol": 2.01}
{"conformer": "4", "shape": "O1-C2-O3-H10 -1°; O1-C2-C4-N5 0°; C2-C4-N5-Cl6 -73°; C4-N5-C7-O8 25°; N5-C7-O9-H13 9°", "relative_energy_kcal_per_mol": 2.48}
{"conformer": "5", "shape": "O1-C2-O3-H10 176°; O1-C2-C4-N5 122°; C2-C4-N5-Cl6 -88°; C4-N5-C7-O8 1°; N5-C7-O9-H13 180°; hydrogen bond O3-H···O8 1.84 Å", "relative_energy_kcal_per_mol": 2.65}

13
O=C(O)CN(Cl)C(=O)O conformer 1, 0.00 kcal/mol
O 0.7436 1.0726 -1.2839
C 0.0709 0.0994 -1.4726
O -0.4401 -0.2484 -2.6661
C -0.3332 -0.9029 -0.4113
N 0.2773 -0.6254 0.8654
Cl 1.9322 -1.0164 0.9511
C -0.1858 0.4825 1.5472
O -1.2618 0.9748 1.3145
O 0.6431 0.8775 2.5178
H -0.1710 0.4340 -3.2939
H -0.0608 -1.9063 -0.7275
H -1.4129 -0.8573 -0.2894
H 0.1986 1.6159 2.9489

13
O=C(O)CN(Cl)C(=O)O conformer 2, 1.06 kcal/mol
O 1.8056 1.4065 1.7330
C 1.1797 0.8373 0.8819
O 1.4373 0.9307 -0.4306
C -0.0178 -0.0405 1.1879
N -0.4445 -0.9068 0.1150
Cl 0.6135 -2.1932 -0.2222
C -1.2061 -0.3657 -0.8966
O -1.7874 0.6844 -0.7776
O -1.2724 -1.1567 -1.9731
H 2.1896 1.5291 -0.5219
H -0.8505 0.6180 1.4257
H 0.2175 -0.6386 2.0629
H -1.8644 -0.7047 -2.5844

13
O=C(O)CN(Cl)C(=O)O conformer 3, 2.01 kcal/mol
O -2.0936 1.2685 1.3000
C -1.1746 0.8898 0.6280
O -0.9275 1.3137 -0.6200
C -0.1861 -0.1622 1.0943
N 1.0523 -0.2299 0.3511
Cl 2.0986 1.0781 0.6171
C 1.1274 -0.7784 -0.9150
O 1.9914 -0.5700 -1.7189
O 0.1086 -1.6476 -1.0953
H -1.6098 1.9624 -0.8341
H 0.0388 0.0303 2.1389
H -0.6777 -1.1297 1.0238
H 0.2521 -2.0250 -1.9700

13
O=C(O)CN(Cl)C(=O)O conformer 4, 2.48 kcal/mol
O 1.5574 -0.7301 -0.5072
C 1.0888 -0.7078 0.5955
O 1.5745 -1.3971 1.6403
C -0.1274 0.0945 1.0087
N -0.6836 0.8585 -0.0860
Cl 0.2686 2.2207 -0.5104
C -1.2493 0.1018 -1.1288
O -1.6507 -1.0068 -0.9154
O -1.3958 0.7150 -2.3005
H 2.3320 -1.9002 1.3156
H -0.8928 -0.5916 1.3617
H 0.1330 0.7708 1.8189
H -0.9548 1.5724 -2.2922